Computed geometry (gas phase, Å, at the energy minimum)

28
C10H17N
H 1.664 -1.964 0.460
C 0.690 2.351 0.451
H 3.028 -3.777 -0.556
H 0.898 3.410 0.608
H -0.658 3.986 -1.281
C -0.856 2.923 -1.423
H 0.657 -4.780 1.179
H 1.432 1.963 -0.247
H 1.495 -4.575 -1.158
H 0.814 1.839 1.406
H -1.541 3.824 1.056
H 2.178 -3.985 1.813
C -0.293 -0.334 -0.121
H -2.082 0.564 -0.701
C 1.143 -2.875 0.193
H -1.861 2.816 -1.831
H -1.653 2.259 1.873
C 1.475 -4.101 1.003
C -1.729 2.760 0.908
C 1.979 -3.977 -0.402
H -0.148 2.535 -2.155
H -2.751 2.644 0.544
H 0.712 -0.207 0.252
C -0.724 2.178 -0.090
N -0.194 -2.806 -0.280
C -1.075 0.735 -0.323
C -0.789 -1.681 -0.404
H -1.812 -1.725 -0.774

Structure: CC(C)(C)/C=C/C=N\C1CC1

28
C10H17N
H -2.082 3.090 -1.910
H 0.886 2.529 -2.051
C -1.751 2.213 -2.467
H 0.556 -3.635 2.970
H -2.635 1.665 -2.796
C 1.940 -1.985 3.482
H 0.798 -0.371 0.151
H -2.043 -0.134 1.390
H 2.266 -3.884 2.371
H 2.197 -1.623 1.301
C -0.853 1.327 -1.601
C -0.402 0.131 -2.448
H -1.263 -0.443 -2.789
C -0.013 -0.540 0.862
H -2.686 1.235 -0.382
H 2.994 -1.840 3.662
C 1.455 -1.842 2.064
H -1.214 2.554 -3.352
N 0.166 -1.272 1.895
H 1.067 1.574 -0.580
H 1.275 -1.615 4.246
C 1.508 -3.197 2.715
H 0.248 -0.541 -1.892
H 0.143 0.483 -3.325
C 0.362 2.156 -1.170
H 0.050 3.011 -0.571
C -1.663 0.871 -0.403
C -1.306 0.084 0.626

Structure: CC(C)(C)/C=C\C=N\C1CC1